Torsional profiles (calculated, isolated molecules, the rest relaxed at each angle, atoms numbered as in the SMILES, hydrogens last, ±0.1 kcal/mol):

**C=C[C@@H]1CNC1=O**

| C1-C2-C3-C4 angle (degrees) | energy (kcal/mol) |
| --- | --- |
| 0 | 0.8 |
| 30 | 1.7 |
| 60 | 1.8 |
| 90 | 0.5 |
| 120 | 0.2 |
| 150 | 1.3 |
| 180 | 1.5 |
| 210 | 0.2 |
| 240 | 0.2 |
| 270 | 1.6 |
| 300 | 1.8 |
| 330 | 0.5 |

**CC(=O)C1=CCC[C@@H]1CCl**

| C1-C2-C4-C5 angle (degrees) | energy (kcal/mol) |
| --- | --- |
| 0 | 0.1 |
| 30 | 0.5 |
| 60 | 3.2 |
| 90 | 6.4 |
| 120 | 7.3 |
| 150 | 5.7 |
| 180 | 4.2 |
| 210 | 3.6 |
| 240 | 4.5 |
| 270 | 6.0 |
| 300 | 4.2 |
| 330 | 1.9 |

**CCC(=O)C=O**

| C1-C2-C3-O4 angle (degrees) | energy (kcal/mol) |
| --- | --- |
| 0 | 0.0 |
| 30 | 0.7 |
| 60 | 1.4 |
| 90 | 1.0 |
| 120 | 1.3 |
| 150 | 2.9 |
| 180 | 4.5 |
| 210 | 2.9 |
| 240 | 1.3 |
| 270 | 1.0 |
| 300 | 1.4 |
| 330 | 0.7 |